Calculated heats of reaction (isolated molecules, 298.15 K, from a machine-learned potential, ±4 kJ/mol):

reaction: type; ΔH (kJ/mol); ΔG (kJ/mol)
CS(=O)(=O)c1cc2ccc(C(N)=O)cc2o1 + ClCl (chlorine) ⇌ CS(=O)(=O)c1cc2c(Cl)cc(C(N)=O)cc2o1 + Cl (hydrogen chloride): chlorination of the aromatic ring; -119; -116
CS(=O)(=O)c1cc2ccc(C(N)=O)cc2o1 + C (methane) ⇌ Cc1ccc2cc(S(C)(=O)=O)oc2c1 + NC=O (formamide): exchange of groups with methane; 32; 18
CS(=O)(=O)c1cc2ccc(C(N)=O)cc2o1 + ClCl (chlorine) ⇌ CS(=O)(=O)c1cc2cc(Cl)c(C(N)=O)cc2o1 + Cl (hydrogen chloride): chlorination of the aromatic ring; -107; -104
CS(=O)(=O)c1cc2ccc(C(N)=O)cc2o1 + O (water) ⇌ CS(=O)(=O)c1cc2ccc(C(=O)O)cc2o1 + N (ammonia): hydrolysis of the C(=O)-N bond; 0; 0